## Acidities, calculated (isolated molecules, 298.15 K, machine-learned potential, ±1.9 kJ/mol)

### CCn1cc(N)nn1

ion formed,atom,deprotonation enthalpy (kJ/mol)
CCn1cc([NH-])nn1,N,1552

### CCn1ccc(S)n1

ion formed,atom,deprotonation enthalpy (kJ/mol)
CCn1ccc([S-])n1,S,1446

### CCn1cccc1N

ion formed,atom,deprotonation enthalpy (kJ/mol)
CCn1cccc1[NH-],N,1540